Bond lengths and angles, computed (gas phase, atoms numbered as in the SMILES, hydrogens last)

O=C(NC1C[C@@H]2CCCC[C@H]2C1)N[C@H]1CCN[C@@H]1O[C@H]1CCCN1:

bond	length (Å)
O1=C2	1.223
C2-N3	1.371
N3-C4	1.451
C4-C5	1.548
C5-C6	1.522
C6-C7	1.517
C7-C8	1.530
C8-C9	1.530
C9-C10	1.530
C10-C11	1.518
C11-C12	1.529
C2-N13	1.372
N13-C14	1.452
C14-C15	1.533
C15-C16	1.543
C16-N17	1.478
N17-C18	1.442
C18-O19	1.426
O19-C20	1.409
C20-C21	1.541
C21-C22	1.536
C22-C23	1.529
C23-N24	1.469
C12-C4	1.560
C18-C14	1.520
N24-C20	1.466
C11-C6	1.529
N3-H25	1.003
C4-H26	1.089
C5-H27	1.093
C5-H28	1.090
C6-H29	1.100
C7-H30	1.092
C7-H31	1.095
C8-H32	1.091
C8-H33	1.094
C9-H34	1.091
C9-H35	1.094
C10-H36	1.095
C10-H37	1.092
C11-H38	1.099
C12-H39	1.091
C12-H40	1.088
N13-H41	1.006
C14-H42	1.084
C15-H43	1.087
C15-H44	1.088
C16-H45	1.090
C16-H46	1.092
N17-H47	1.011
C18-H48	1.094
C20-H49	1.094
C21-H50	1.088
C21-H51	1.088
C22-H52	1.088
C22-H53	1.091
C23-H54	1.091
C23-H55	1.088
N24-H56	1.014

angle	value (degrees)
O1-C2-N3	121.4
O1-C2-N13	122.4
N3-C2-N13	116.1
C2-N3-C4	129.0
N3-C4-C5	115.8
N3-C4-C12	115.5
C5-C4-C12	105.5
C4-C5-C6	103.2
C5-C6-C7	118.8
C5-C6-C11	102.4
C7-C6-C11	110.9
C6-C7-C8	109.2
C7-C8-C9	112.2
C8-C9-C10	112.3

[SiH3]/C=N/Cc1ccc(Cl)cc1:

bond	length (Å)
Si1-C2	1.876
C2=N3	1.276
N3-C4	1.458
C4-C5	1.507
C5:C6	1.395
C6:C7	1.387
C7:C8	1.390
C8-Cl9	1.732
C8:C10	1.386
C10:C11	1.392
C11:C5	1.391
Si1-H12	1.476
Si1-H13	1.470
Si1-H14	1.477
C2-H15	1.101
C4-H16	1.097
C4-H17	1.092
C6-H18	1.081
C7-H19	1.080
C10-H20	1.080
C11-H21	1.082

angle	value (degrees)
Si1-C2-N3	119.2
C2-N3-C4	117.5
N3-C4-C5	110.2
C4-C5-C6	120.3
C4-C5-C11	120.7
C6-C5-C11	118.9
C5-C6-C7	120.8
C6-C7-C8	119.2
C7-C8-Cl9	119.4
C7-C8-C10	121.1
Cl9-C8-C10	119.5
C8-C10-C11	119.0
C10-C11-C5	121.0

[SiH3]/C=N\Cc1ccc(Cl)cc1:

bond	length (Å)
Si1-C2	1.897
C2=N3	1.277
N3-C4	1.454
C4-C5	1.508
C5:C6	1.391
C6:C7	1.391
C7:C8	1.386
C8-Cl9	1.732
C8:C10	1.390
C10:C11	1.388
C11:C5	1.395
Si1-H12	1.476
Si1-H13	1.476
Si1-H14	1.473
C2-H15	1.091
C4-H16	1.097
C4-H17	1.093
C6-H18	1.082
C7-H19	1.080
C10-H20	1.080
C11-H21	1.081

angle	value (degrees)
Si1-C2-N3	128.4
C2-N3-C4	118.5
N3-C4-C5	110.8
C4-C5-C6	120.3
C4-C5-C11	120.7
C6-C5-C11	119.0
C5-C6-C7	121.0
C6-C7-C8	119.0
C7-C8-Cl9	119.5
C7-C8-C10	121.1
Cl9-C8-C10	119.4
C8-C10-C11	119.3
C10-C11-C5	120.7

CC(=O)O[C@@](N)(C#N)CC(=O)O:

bond	length (Å)
C1-C2	1.496
C2=O3	1.201
C2-O4	1.358
O4-C5	1.436
C5-N6	1.430
C5-C7	1.491
C7#N8	1.156
C5-C9	1.525
C9-C10	1.506
C10=O11	1.204
C10-O12	1.341
C1-H13	1.083
C1-H14	1.088
C1-H15	1.088
N6-H16	1.011
N6-H17	1.013
C9-H18	1.091
C9-H19	1.087
O12-H20	0.966

angle	value (degrees)
C1-C2-O3	126.3
C1-C2-O4	110.5
O3-C2-O4	123.1
C2-O4-C5	116.6
O4-C5-N6	110.7
O4-C5-C7	108.1
O4-C5-C9	103.1
N6-C5-C7	114.6
N6-C5-C9	110.9
C7-C5-C9	108.8
C5-C7-N8	175.5
C5-C9-C10	114.2
C9-C10-O11	126.0
C9-C10-O12	110.9